## Conformers (computed, gas phase, atoms numbered as in the SMILES, hydrogens last, ±0.1 kcal/mol)

### COc1c[nH]c(CO)n1

conformer: shape, relative energy (kcal/mol)
1: C1-O2-C3-C4 177°; N5-C6-C7-O8 31°; C6-C7-O8-H17 70°, 0.00
2: C1-O2-C3-C4 180°; N5-C6-C7-O8 0°; C6-C7-O8-H17 180°, 0.19
3: C1-O2-C3-C4 -180°; N5-C6-C7-O8 -61°; C6-C7-O8-H17 -61°, 0.31
4: C1-O2-C3-C4 -180°; N5-C6-C7-O8 80°; C6-C7-O8-H17 58°, 0.41
5: C1-O2-C3-C4 0°; N5-C6-C7-O8 0°; C6-C7-O8-H17 178°, 0.98

### COc1c[nH]c(NC(C)=O)n1

1: C1-O2-C3-C4 -179°; N5-C6-N7-C8 0°; C6-N7-C8-C9 180°; hydrogen bond N5-H···O10 2.05 Å, 0.00
2: C1-O2-C3-C4 0°; N5-C6-N7-C8 0°; C6-N7-C8-C9 180°; hydrogen bond N5-H···O10 2.05 Å, 0.28
3: C1-O2-C3-C4 -180°; N5-C6-N7-C8 179°; C6-N7-C8-C9 1°, 7.80